# Reaction enthalpies from bond strengths, computed (gas phase, 298.15 K, bond dissociation enthalpies in kJ/mol, ±2 kJ/mol)

CC(=O)Nc1nc(Cl)c[nH]1 + O -> CO + O=CNc1nc(Cl)c[nH]1
Broken: C-C in CC(=O)Nc1nc(Cl)c[nH]1 384.1, O-H in O 496.4
Formed: C-O in CO 384.1, C-H in O=CNc1nc(Cl)c[nH]1 405.2
ΔH = 880.5 - 789.3 = 91.2 kJ/mol

COCC=CC(=O)COC(C)=O + OO -> COCC=CC(=O)O + CC(=O)OCO
Broken: C-C in COCC=CC(=O)COC(C)=O 337.7, O-O in OO 209.5
Formed: C-O in COCC=CC(=O)O 455.3, C-O in CC(=O)OCO 421.3
ΔH = 547.2 - 876.6 = -329.4 kJ/mol